# Conformers, calculated (isolated molecules, atoms numbered as in the SMILES, hydrogens last, machine-learned potential, ±0.004 eV)

## NCC(=O)/C=C/[C@H](O)Br

conformer: shape | relative energy (eV)
1: H10-N1-C2-C3 -59°; N1-C2-C3-O4 -2°; C2-C3-C5-C6 -179°; C5-C6-C7-O8 2°; C6-C7-O8-H17 179° | 0.000
2: H10-N1-C2-C3 -25°; N1-C2-C3-O4 11°; C2-C3-C5-C6 -177°; C5-C6-C7-O8 3°; C6-C7-O8-H17 179° | 0.026
3: H10-N1-C2-C3 -57°; N1-C2-C3-O4 0°; C2-C3-C5-C6 1°; C5-C6-C7-O8 -133°; C6-C7-O8-H17 -179° | 0.029
4: H10-N1-C2-C3 -57°; N1-C2-C3-O4 0°; C2-C3-C5-C6 -180°; C5-C6-C7-O8 -135°; C6-C7-O8-H17 -179° | 0.044

## NCC(=O)/C=C\[C@H](O)C=O

1: H11-N1-C2-C3 -57°; N1-C2-C3-O4 0°; C2-C3-C5-C6 163°; C5-C6-C7-O8 -158°; C6-C7-O8-H18 -123°; hydrogen bond O8-H···O10 2.02 Å | 0.000
2: H11-N1-C2-C3 -148°; N1-C2-C3-O4 12°; C2-C3-C5-C6 164°; C5-C6-C7-O8 -157°; C6-C7-O8-H18 -124°; hydrogen bond O8-H···O10 2.01 Å | 0.030
3: H11-N1-C2-C3 55°; N1-C2-C3-O4 -1°; C2-C3-C5-C6 -169°; C5-C6-C7-O8 -61°; C6-C7-O8-H18 70°; hydrogen bond O8-H···O4 1.88 Å | 0.073
4: H11-N1-C2-C3 76°; N1-C2-C3-O4 -135°; C2-C3-C5-C6 165°; C5-C6-C7-O8 -159°; C6-C7-O8-H18 -122°; hydrogen bond O8-H···O10 2.02 Å | 0.074
5: H11-N1-C2-C3 -57°; N1-C2-C3-O4 116°; C2-C3-C5-C6 161°; C5-C6-C7-O8 -156°; C6-C7-O8-H18 -122°; hydrogen bond O8-H···O10 2.01 Å | 0.102